Geometry, calculated (gas phase, Å, at the energy minimum):

**O=C1OC[C@H](Br)[C@@H]1C(F)F, C5H5BrF2O2**

15
O=C1OC[C@H](Br)[C@@H]1C(F)F C5H5BrF2O2
C -0.861 0.130 0.649
H -0.490 -0.776 2.614
C -0.008 -0.144 1.877
H 0.603 1.386 -0.243
C 0.220 0.370 -0.388
C 1.312 -0.592 0.061
H 0.302 0.798 2.335
F 0.838 0.774 -2.601
Br -1.926 -1.447 0.222
H -1.564 0.945 0.767
C -0.151 0.248 -1.846
H -0.339 -0.771 -2.174
O 1.151 -0.829 1.388
O 2.181 -1.082 -0.590
F -1.268 0.990 -2.071

Rotational constants (GHz): 1.181, 0.837, 0.589

**O=C1OC[C@H](Br)[C@@H]1c1ccc([N+](=O)[O-])cc1, C10H8BrNO4**

24
O=C1OC[C@H](Br)[C@@H]1c1ccc([N+](=O)[O-])cc1 C10H8BrNO4
C 0.972 0.846 -0.426
H 1.017 1.026 -1.489
H -3.245 -1.252 -2.724
O 0.941 -1.075 -2.769
H -0.440 -2.176 -0.452
C 0.254 -0.240 0.070
O 2.918 3.274 2.236
C 1.644 1.697 0.441
C 0.883 0.372 2.326
H 2.206 2.542 0.078
C 0.225 -0.473 1.445
Br -2.445 0.998 -1.135
C -0.545 -1.147 -0.821
H -0.322 -1.322 1.836
C -0.142 -1.217 -2.290
H 0.865 0.211 3.392
C -2.049 -0.893 -0.918
O -1.237 -1.519 -3.031
H -2.613 -1.219 -0.052
N 2.282 2.352 2.723
C -2.389 -1.650 -2.191
C 1.582 1.447 1.801
H -2.545 -2.708 -1.970
O 2.183 2.126 3.920

Rotational constants (GHz): 0.814, 0.226, 0.205

**O=C1OC[C@H](C(=O)O)[C@@H]1F, C5H5FO4**

15
O=C1OC[C@H](C(=O)O)[C@@H]1F C5H5FO4
H 0.335 -1.939 -0.593
O -1.931 -2.423 0.859
C -1.343 -1.397 0.708
H 1.193 -0.279 0.943
O 2.001 0.323 -1.476
O -1.534 -0.300 1.474
H -1.259 1.457 0.411
F -0.953 -0.679 -1.495
O 0.887 2.176 -0.868
H -0.347 1.304 1.928
H 2.386 0.951 -2.101
C -0.689 0.781 1.043
C 1.104 1.002 -0.743
C 0.433 0.105 0.260
C -0.283 -1.081 -0.351

Rotational constants (GHz): 2.765, 0.981, 0.832

**O=C1OC[C@H](C(F)(F)F)[C@H]1C(F)(F)F, C6H4F6O2**

18
O=C1OC[C@H](C(F)(F)F)[C@H]1C(F)(F)F C6H4F6O2
F -0.358 -0.855 2.307
C -0.236 -1.534 -0.742
C 1.562 -0.447 0.205
H 0.572 1.499 0.264
H 2.227 0.004 -0.528
F 0.909 0.838 2.732
C 0.353 0.457 0.483
H 2.120 -0.694 1.103
O -0.857 -2.411 -1.253
F -1.793 0.167 -2.505
F 0.271 0.775 -2.354
F -1.146 1.146 2.157
H -1.709 -0.182 0.048
C -0.892 0.691 -1.689
C -0.731 -0.121 -0.422
F -1.273 1.939 -1.401
O 1.045 -1.665 -0.338
C -0.065 0.396 1.933

Rotational constants (GHz): 1.021, 0.561, 0.466

**O=C1OC[C@H](C(F)(F)F)[C@H]1C1CCC1, C9H11F3O2**

25
O=C1OC[C@H](C(F)(F)F)[C@H]1C1CCC1 C9H11F3O2
O -0.585 -2.081 0.697
H 2.684 2.346 0.716
C 2.240 0.731 -0.697
F -3.925 -0.256 -0.420
O 1.083 -2.294 -0.773
C 0.187 -1.641 -0.327
H 1.340 -0.262 1.587
C 0.765 0.795 -0.247
H -2.512 -1.623 1.204
C -0.238 -0.243 -0.740
H -0.295 -0.203 -1.827
C -1.567 -1.107 1.062
F -2.660 -1.579 -1.559
C -1.605 -0.079 -0.074
C 2.630 1.259 0.701
F -2.740 0.520 -2.044
H 0.361 1.785 -0.470
H 2.558 -0.300 -0.835
H 3.522 0.849 1.167
H 2.521 1.319 -1.567
H 0.735 1.369 1.954
C 1.262 0.763 1.220
C -2.737 -0.353 -1.031
H -1.265 -0.643 1.999
H -1.760 0.929 0.306

Rotational constants (GHz): 1.215, 0.470, 0.430

**O=C1OC[C@H](C(F)(F)F)[C@@H]1Oc1ccccc1, C11H9F3O3**

26
O=C1OC[C@H](C(F)(F)F)[C@@H]1Oc1ccccc1 C11H9F3O3
C 1.193 -3.073 0.824
C -0.642 2.833 0.536
C 0.353 -2.029 0.439
H 4.196 -1.580 0.382
H -0.715 -2.178 0.404
O -2.386 -1.422 -1.111
H -1.304 -0.104 1.037
C -1.924 1.962 -1.500
H 3.212 -3.740 1.103
F -1.268 4.014 0.658
H 0.754 -4.013 1.124
C 2.572 -2.922 0.807
O -2.444 0.680 -1.883
H -2.690 2.703 -1.701
C 3.123 -1.709 0.400
O 0.192 0.277 -0.345
H -2.520 1.903 0.565
C 2.303 -0.656 0.025
F -0.209 2.483 1.748
F 0.422 3.039 -0.236
C -2.059 -0.278 -1.008
C -1.601 1.806 -0.015
H 2.710 0.296 -0.282
H -1.032 2.173 -2.085
C 0.922 -0.823 0.051
C -1.155 0.356 0.062

Rotational constants (GHz): 0.746, 0.339, 0.260